Calculated interaction energies (gas phase, molecules kept rigid in the shapes that they have in contact, zero with the same shapes far apart, ±0.4 kJ/mol):

FCC[SiH3] and CN (methylamine), C···N:

distance (Å): energy (kJ/mol)
2.88: -6.6
3.08: -14.9
3.28: -16.7
3.48: -15.7
3.68: -13.7
3.98: -10.6
4.28: -7.9
4.78: -4.9
5.28: -3.1
6.28: -1.4
7.28: -0.7
9.28: -0.3

CS/C=C/C#N and CF (fluoromethane), N···C:

3.17: -13.2
3.37: -18.9
3.57: -20.2
3.77: -19.4
3.97: -17.7
4.27: -14.6
4.57: -11.9
5.07: -8.4
5.57: -6.1
6.57: -3.5
7.57: -2.2
9.57: -1.0

BrC1=CC1 and CC(=O)O (acetic acid), Br···O:

3.48: -9.8
3.68: -15.6
3.88: -17.1
4.08: -16.2
4.28: -14.3
4.58: -11.0
4.88: -8.0
5.38: -4.5
5.88: -2.4
6.88: -0.7
7.88: -0.2
9.88: 0.0

O/C=N/O and O (water), H···O:

1.41: -12.8
1.61: -38.3
1.81: -43.7
2.01: -40.8
2.21: -35.0
2.51: -25.7
2.81: -18.1
3.31: -9.7
3.81: -5.2
4.81: -1.5
5.81: -0.5
7.81: -0.1

CC(=O)NCCl and CF (fluoromethane), Cl···C:

3.48: -11.8
3.68: -21.8
3.88: -24.1
4.08: -22.8
4.28: -20.2
4.58: -16.0
4.88: -12.3
5.38: -8.0
5.88: -5.3
6.88: -2.6
7.88: -1.4
9.88: -0.6

COCCCBr and c1ccsc1 (thiophene), Br···C:

3.40: -12.7
3.60: -17.2
3.80: -18.2
4.00: -17.6
4.20: -16.1
4.50: -13.6
4.80: -11.2
5.30: -8.2
5.80: -5.9
6.80: -2.9
7.80: -1.3
9.80: -0.3